Computed conformers (gas phase, atoms numbered as in the SMILES, hydrogens last, machine-learned potential, ±0.004 eV)

C#CC/N=C\C=C\c1cccs1:

| conformer | shape | energy above the lowest (eV) |
| --- | --- | --- |
| 1 | C2-C3-N4-C5 -72°; N4-C5-C6-C7 -178°; C6-C7-C8-C9 -179° | 0.000 |
| 2 | C2-C3-N4-C5 70°; N4-C5-C6-C7 -180°; C6-C7-C8-C9 -178° | 0.000 |
| 3 | C2-C3-N4-C5 -72°; N4-C5-C6-C7 -179°; C6-C7-C8-C9 3° | 0.044 |
| 4 | C2-C3-N4-C5 180°; N4-C5-C6-C7 -180°; C6-C7-C8-C9 -180° | 0.048 |
| 5 | C2-C3-N4-C5 -180°; N4-C5-C6-C7 -180°; C6-C7-C8-C9 1° | 0.098 |

COC(=O)N1CN[C@H](CC[C@@H](N)c2ccccc2C)C[C@H]1OC:

| conformer | shape | energy above the lowest (eV) |
| --- | --- | --- |
| 1 | C1-O2-C3-O4 -2°; O2-C3-N5-C6 -21°; N7-C8-C9-C10 -57°; C8-C9-C10-C11 122°; C9-C10-C11-N12 171° | 0.000 |
| 2 | C1-O2-C3-O4 0°; O2-C3-N5-C6 -4°; N7-C8-C9-C10 63°; C8-C9-C10-C11 -164°; C9-C10-C11-N12 -66° | 0.054 |
| 3 | C1-O2-C3-O4 1°; O2-C3-N5-C6 -179°; N7-C8-C9-C10 65°; C8-C9-C10-C11 73°; C9-C10-C11-N12 76° | 0.100 |
| 4 | C1-O2-C3-O4 1°; O2-C3-N5-C6 177°; N7-C8-C9-C10 68°; C8-C9-C10-C11 -179°; C9-C10-C11-N12 71° | 0.108 |
| 5 | C1-O2-C3-O4 0°; O2-C3-N5-C6 -172°; N7-C8-C9-C10 65°; C8-C9-C10-C11 177°; C9-C10-C11-N12 64° | 0.112 |

COC(=O)N1CN[C@H](CC[C@@H](N)c2ccccc2C)C[C@@H]1OC:

| conformer | shape | energy above the lowest (eV) |
| --- | --- | --- |
| 1 | C1-O2-C3-O4 -1°; O2-C3-N5-C6 1°; N7-C8-C9-C10 56°; C8-C9-C10-C11 -126°; C9-C10-C11-N12 -64° | 0.000 |
| 2 | C1-O2-C3-O4 1°; O2-C3-N5-C6 -5°; N7-C8-C9-C10 -53°; C8-C9-C10-C11 -180°; C9-C10-C11-N12 66° | 0.041 |
| 3 | C1-O2-C3-O4 -2°; O2-C3-N5-C6 12°; N7-C8-C9-C10 -65°; C8-C9-C10-C11 171°; C9-C10-C11-N12 65° | 0.052 |
| 4 | C1-O2-C3-O4 1°; O2-C3-N5-C6 -4°; N7-C8-C9-C10 78°; C8-C9-C10-C11 -73°; C9-C10-C11-N12 82°; hydrogen bond N12-H···N7 2.13 Å | 0.201 |
| 5 | C1-O2-C3-O4 2°; O2-C3-N5-C6 -14°; N7-C8-C9-C10 54°; C8-C9-C10-C11 55°; C9-C10-C11-N12 58° | 0.283 |